# Bond strengths, computed (gas phase, 298.15 K, ±2 kJ/mol)

## C=Cc1c[nH]c(C)n1

bond	radicals formed	bond dissociation enthalpy (kJ/mol)
C-C	vinyl radical, [CH]=C + Cc1n[c]c[nH]1	514.3
C-H	C=Cc1[c][nH]c(C)n1 + hydrogen atom, [H]	502.3
C-H	[CH]=Cc1c[nH]c(C)n1 + hydrogen atom, [H]	469.9
C-C	C=Cc1c[nH][c]n1 + methyl radical, [CH3]	459.2
C-H	C=[C]c1c[nH]c(C)n1 + hydrogen atom, [H]	447.3
C-H	[CH2]c1nc(C=C)c[nH]1 + hydrogen atom, [H]	375.9
N-H	C=CC1=C[N]C(C)=N1 + hydrogen atom, [H]	370.0

## C#Cc1cccc(C=CCCc2ccccc2)c1

bond	radicals formed	bond dissociation enthalpy (kJ/mol)
C-C	[C]#C + [c]1cccc(C=CCCc2ccccc2)c1	584.4
C-H	[C]#Cc1cccc(C=CCCc2ccccc2)c1 + hydrogen atom, [H]	545.9
C-C	C#Cc1c[c]ccc1 + [CH]=CCCc1ccccc1	490.9
C-H	C#Cc1[c]ccc(C=CCCc2ccccc2)c1 + hydrogen atom, [H]	478.0
C-H	C#Cc1cccc(C=CCCc2cc[c]cc2)c1 + hydrogen atom, [H]	472.1
C-H	C#Cc1c[c]cc(C=CCCc2ccccc2)c1 + hydrogen atom, [H]	471.6
C-H	C#Cc1cccc(C=CCCc2c[c]ccc2)c1 + hydrogen atom, [H]	470.6
C-H	C#Cc1[c]c(C=CCCc2ccccc2)ccc1 + hydrogen atom, [H]	470.5
C-H	C#Cc1cccc(C=CCCc2[c]cccc2)c1 + hydrogen atom, [H]	470.3
C-H	C#Cc1cc[c]c(C=CCCc2ccccc2)c1 + hydrogen atom, [H]	470.2
C-H	C#Cc1cccc(C=[C]CCc2ccccc2)c1 + hydrogen atom, [H]	451.8
C-C	C#Cc1cccc(C=CC[CH2])c1 + phenyl radical, [c]1ccccc1	432.8
C-H	C#Cc1cccc([C]=CCCc2ccccc2)c1 + hydrogen atom, [H]	428.1
C-C	[CH]=Cc1cccc(C#C)c1 + [CH2]Cc1ccccc1	426.7
C-H	C#Cc1cccc(C=CC[CH]c2ccccc2)c1 + hydrogen atom, [H]	371.7
C-H	C#Cc1cccc(C=C[CH]Cc2ccccc2)c1 + hydrogen atom, [H]	343.8
C-C	C#Cc1cccc(C=C[CH2])c1 + benzyl radical, [CH2]c1ccccc1	246.9

## COC=CO[Si](C)(C)C

bond	radicals formed	bond dissociation enthalpy (kJ/mol)
C-H	CO[C]=CO[Si](C)(C)C + hydrogen atom, [H]	458.6
C-H	COC=[C]O[Si](C)(C)C + hydrogen atom, [H]	449.3
C-O	[CH]=COC + C[Si](C)(C)[O]	449.1
C-H	[CH2][Si](C)(C)OC=COC + hydrogen atom, [H]	424.3
C-O	methoxy radical, C[O] + [CH]=CO[Si](C)(C)C	408.4
C-H	[CH2]OC=CO[Si](C)(C)C + hydrogen atom, [H]	407.0
C-Si	COC=CO[Si](C)C + methyl radical, [CH3]	393.2
O-Si	COC=C[O] + C[Si](C)C	380.8
C-O	methyl radical, [CH3] + C[Si](C)(C)OC=C[O]	212.0

## C=CCCC(=O)CC#N

bond	radicals formed	bond dissociation enthalpy (kJ/mol)
C-C	[CH2]C(=O)CCC=C + [C]#N	472.0
C-H	[CH]=CCCC(=O)CC#N + hydrogen atom, [H]	464.7
C-H	C=[C]CCC(=O)CC#N + hydrogen atom, [H]	452.3
C-C	vinyl radical, [CH]=C + [CH2]CC(=O)CC#N	419.9
C-H	C=CC[CH]C(=O)CC#N + hydrogen atom, [H]	382.1
C-H	C=CCCC(=O)[CH]C#N + hydrogen atom, [H]	373.8
C-C	[CH2]CC=C + N#CC[C]=O	364.0
C-H	C=C[CH]CC(=O)CC#N + hydrogen atom, [H]	355.6
C-C	C=CCC[C]=O + [CH2]C#N	313.5
C-C	allyl radical, [CH2]C=C + [CH2]C(=O)CC#N	288.7

## NCC1CCCCC1c1ccccc1

bond	radicals formed	bond dissociation enthalpy (kJ/mol)
C-H	NCC1CCCCC1c1cc[c]cc1 + hydrogen atom, [H]	471.6
C-H	NCC1CCCCC1c1c[c]ccc1 + hydrogen atom, [H]	469.6
C-H	NCC1CCCCC1c1[c]cccc1 + hydrogen atom, [H]	467.3
C-C	NCC1[CH]CCCC1 + phenyl radical, [c]1ccccc1	427.7
N-H	[NH]CC1CCCCC1c1ccccc1 + hydrogen atom, [H]	418.7
C-H	NCC1CCC[CH]C1c1ccccc1 + hydrogen atom, [H]	414.8
C-H	NCC1CC[CH]CC1c1ccccc1 + hydrogen atom, [H]	414.5
C-H	NCC1C[CH]CCC1c1ccccc1 + hydrogen atom, [H]	413.6
C-H	NCC1[CH]CCCC1c1ccccc1 + hydrogen atom, [H]	412.5
C-H	NC[C]1CCCCC1c1ccccc1 + hydrogen atom, [H]	412.5
C-H	N[CH]C1CCCCC1c1ccccc1 + hydrogen atom, [H]	389.0
C-H	NCC1CCCC[C]1c1ccccc1 + hydrogen atom, [H]	375.0
C-N	amino radical, [NH2] + [CH2]C1CCCCC1c1ccccc1	358.1
C-C	[CH2]N + [CH]1CCCCC1c1ccccc1	341.4

## CN(C)c1nc2ccc(CN)cc2[nH]1

bond	radicals formed	bond dissociation enthalpy (kJ/mol)
C-H	CN(C)c1nc2[c]cc(CN)cc2[nH]1 + hydrogen atom, [H]	478.0
C-H	CN(C)c1nc2ccc(CN)[c]c2[nH]1 + hydrogen atom, [H]	473.8
C-H	CN(C)c1nc2c[c]c(CN)cc2[nH]1 + hydrogen atom, [H]	471.9
C-N	C[N]C + NCc1ccc2n[c][nH]c2c1	434.0
N-H	CN(C)c1nc2ccc(C[NH])cc2[nH]1 + hydrogen atom, [H]	417.2
C-C	CN(C)c1nc2cc[c]cc2[nH]1 + [CH2]N	400.2
C-H	[CH2]N(C)c1nc2ccc(CN)cc2[nH]1 + hydrogen atom, [H]	381.2
N-H	CN(C)C1=Nc2ccc(CN)cc2[N]1 + hydrogen atom, [H]	344.7
C-H	CN(C)c1nc2ccc([CH]N)cc2[nH]1 + hydrogen atom, [H]	338.4
C-N	[CH2]c1ccc2nc(N(C)C)[nH]c2c1 + amino radical, [NH2]	303.4
C-N	methyl radical, [CH3] + C[N]c1nc2ccc(CN)cc2[nH]1	283.6

## COc1cc(O)c(C(C)(C)C)o1

bond	radicals formed	bond dissociation enthalpy (kJ/mol)
C-H	COc1[c]c(O)c(C(C)(C)C)o1 + hydrogen atom, [H]	486.8
C-O	COc1c[c]c(C(C)(C)C)o1 + hydroxyl radical, [OH]	468.6
C-O	methoxy radical, C[O] + CC(C)(C)c1o[c]cc1O	455.5
C-C	COc1cc(O)[c]o1 + tert-butyl radical, C[C](C)C	432.0
C-H	[CH2]C(C)(C)c1oc(OC)cc1O + hydrogen atom, [H]	422.4
C-H	[CH2]Oc1cc(O)c(C(C)(C)C)o1 + hydrogen atom, [H]	413.8
O-H	COc1cc([O])c(C(C)(C)C)o1 + hydrogen atom, [H]	310.8
C-C	COc1cc(O)c([C](C)C)o1 + methyl radical, [CH3]	304.0
C-O	methyl radical, [CH3] + CC(C)(C)c1oc([O])cc1O	173.7

## COCc1ccnnn1

bond	radicals formed	bond dissociation enthalpy (kJ/mol)
C-H	COCc1[c]cnnn1 + hydrogen atom, [H]	473.1
C-H	COCc1c[c]nnn1 + hydrogen atom, [H]	449.8
C-H	[CH2]OCc1ccnnn1 + hydrogen atom, [H]	406.7
C-C	[CH2]OC + [c]1ccnnn1	406.2
C-O	methyl radical, [CH3] + [O]Cc1ccnnn1	353.5
C-H	CO[CH]c1ccnnn1 + hydrogen atom, [H]	347.0
C-O	methoxy radical, C[O] + [CH2]c1ccnnn1	316.5